Calculated tautomeric equilibria (isolated molecules, 298.15 K, machine-learned potential, ±1.7 kJ/mol)

{"tautomer_a": "O=NCC1CC1B(O)O", "tautomer_b": "ON=CC1CC1B(O)O", "delta_h_a_to_b_kj_per_mol": -71.3, "delta_g_a_to_b_kj_per_mol": -69.6}